# Tautomeric equilibria, computed (gas phase, 298.15 K, machine-learned potential, ±1.4 kJ/mol)

tautomer A: tautomer B | ΔH (A to B) (kJ/mol) | ΔG (A to B) (kJ/mol) | B at equilibrium (%)
CC(=O)C(=O)C=O: C=C(O)C(=O)C=O | 7.4 | 12.7 | <1